Bonds broken and formed, computed (isolated molecules, 298.15 K, bond dissociation enthalpies in kcal/mol, from a machine-learned potential, ±0.5 kcal/mol)

COCN=CCCN + ClCl → COCN=CCl + NCCCl
Broken: C-C in COCN=CCCN 92.5, Cl-Cl in ClCl 57.8
Formed: C-Cl in COCN=CCl 87.3, C-Cl in NCCCl 86.0
ΔH = 150.3 - 173.3 = -23.0 kcal/mol

COCN=CCNC(C)=O + N → CC(N)=O + COCN=CCN
Broken: C-N in COCN=CCNC(C)=O 97.9, N-H in N 107.2
Formed: C-N in CC(N)=O 98.0, N-H in COCN=CCN 100.0
ΔH = 205.1 - 198.0 = 7.1 kcal/mol